**Computed tautomers (gas phase, 298.15 K, ±1.5 kJ/mol)**

tautomer A,tautomer B,ΔH (A to B) (kJ/mol),ΔG (A to B) (kJ/mol),B at equilibrium (%)
SC1=CCON1,SC1=NOCC1,-69,-68,>99
S=C1CCON1,SC1=NOCC1,-11,-12,>99
[SiH3]C1=CCON1,[SiH3]C1=NOCC1,-66,-66,>99
C1=C(Oc2ccccc2)NOC1,c1ccc(OC2=NOCC2)cc1,-73,-72,>99
CC(O)=CN1CCCO1,CC(=O)CN1CCCO1,-27,-28,>99
C=C(O)CN1CCCO1,CC(=O)CN1CCCO1,-44,-47,>99
C=C(O)ON1CCCO1,CC(=O)ON1CCCO1,-93,-94,>99
C=C(O)C1COO1,CC(=O)C1COO1,-38,-40,>99
CC(O)=C1COO1,CC(=O)C1COO1,-44,-42,>99
C=C(O)CC1COO1,CC(=O)CC1COO1,-45,-51,>99
CC(O)=CC1COO1,CC(=O)CC1COO1,-30,-35,>99
C=C(O)OC1COO1,CC(=O)OC1COO1,-105,-108,>99
OC(O)=C1COO1,O=C(O)C1COO1,-117,-112,>99
OC=C1COO1,O=CC1COO1,-31,-31,>99
C=C(O)C1COOC1,CC(=O)C1COOC1,-45,-48,>99
CC(O)=C1COOC1,CC(=O)C1COOC1,-45,-45,>99
N=C(O)C1COOC1,NC(=O)C1COOC1,-54,-54,>99
NC(O)=C1COOC1,NC(=O)C1COOC1,-106,-103,>99